# Enthalpies of isomers, calculated (gas phase, 298.15 K, from a machine-learned potential, ±0.2 kcal/mol)

## C8H14O3

| isomer | ΔH relative to the lowest isomer listed (kcal/mol) |
| --- | --- |
| COC/C=C\OCCC(C)=O | 0.5 |
| COC/C=C/OCCC(C)=O | 0.0 |

## C8H16N2O3

| isomer | ΔH relative to the lowest isomer listed (kcal/mol) |
| --- | --- |
| CO[C@@H]1CC[C@H](C(N)=O)[C@H](NO)C1 | 1.1 |
| CO[C@@H]1CC[C@H](C(N)=O)[C@@H](NO)C1 | 0.3 |
| CO[C@@H]1CC[C@@H](C(N)=O)[C@@H](NO)C1 | 1.7 |
| CO[C@@H]1CC[C@@H](C(N)=O)[C@H](NO)C1 | 0.0 |

## C10H14O

| isomer | ΔH relative to the lowest isomer listed (kcal/mol) |
| --- | --- |
| C=CC[C@@H]1CCC=C[C@@H]1C=O | 1.0 |
| C=CC[C@@H]1CCC=C[C@H]1C=O | 0.0 |

## C8H15NO3S

| isomer | ΔH relative to the lowest isomer listed (kcal/mol) |
| --- | --- |
| COC(=O)[C@@H](O)N1CSCC[C@@H]1C | 0.0 |
| COC(=O)[C@@H](O)N1CSCC[C@H]1C | 0.8 |

## C6H14N2O

| isomer | ΔH relative to the lowest isomer listed (kcal/mol) |
| --- | --- |
| C[C@@H]1CN(CN)CCO1 | 6.4 |
| CO/C(C)=N/CN(C)C | 15.3 |
| CCN(C=O)CN(C)C | 0.0 |
| CC(=O)CNCN(C)C | 9.4 |

## C9H12BrClF2N2O2S

| isomer | ΔH relative to the lowest isomer listed (kcal/mol) |
| --- | --- |
| O=[N+]([O-])[C@@H]1C[C@@H](Br)N[C@@H]2CSCC[C@](F)(Cl)[C@]21F | 2.0 |
| O=[N+]([O-])[C@@H]1C[C@@H](Br)N[C@H]2CSCC[C@](F)(Cl)[C@]21F | 0.5 |
| O=[N+]([O-])[C@@H]1C[C@H](Br)N[C@@H]2CSCC[C@@](F)(Cl)[C@@]21F | 7.2 |
| O=[N+]([O-])[C@@H]1C[C@@H](Br)N[C@@H]2CSCC[C@](F)(Cl)[C@@]21F | 0.0 |

## C9H18NP

| isomer | ΔH relative to the lowest isomer listed (kcal/mol) |
| --- | --- |
| CP(C)/C=C/C=N\C(C)(C)C | 4.9 |
| CP(C)/C=C\C=N/C(C)(C)C | 7.3 |
| CP(C)/C=C\C=N\C(C)(C)C | 0.0 |

## C11H17N5O2S

| isomer | ΔH relative to the lowest isomer listed (kcal/mol) |
| --- | --- |
| O=CO[C@@H](C[C@@H]1CCCCNC1)/N=C\c1nnsn1 | 0.4 |
| O=CO[C@@H](C[C@H]1CCCCNC1)/N=C\c1nnsn1 | 2.0 |
| O=CO[C@@H](C[C@@H]1CCCCNC1)/N=C/c1nnsn1 | 0.9 |
| O=CO[C@@H](C[C@H]1CCCCNC1)/N=C/c1nnsn1 | 0.0 |